Deprotonation enthalpies, calculated (isolated molecules, 298.15 K, machine-learned potential, ±2 kJ/mol)

COc1cc(CO)ccn1

ion formed	atom	deprotonation enthalpy (kJ/mol)
COc1cc(C[O-])ccn1	O	1525.3

COc1cc(O)ccn1

ion formed	atom	deprotonation enthalpy (kJ/mol)
COc1cc([O-])ccn1	O	1423.9

COc1cc(S(C)(=O)=O)ccn1

ion formed	atom	deprotonation enthalpy (kJ/mol)
[CH2-]S(=O)(=O)c1ccnc(OC)c1	C	1496.1

COc1cc(S)ccn1

ion formed	atom	deprotonation enthalpy (kJ/mol)
COc1cc([S-])ccn1	S	1393.7